Electron affinities of radicals, computed (gas phase, 298.15 K, machine-learned potential, ±1.8 kJ/mol):

radical,anion,electron affinity (kJ/mol)
N#C[CH]C=CC#N,N#CC=C[CH-]C#N,262
N#CC=CCC[O],N#CC=CCC[O-],232
N#CC=CC[NH],N#CC=CC[NH-],150
N#CC=CC[S],N#CC=CC[S-],258